Conformers, calculated (gas phase, atoms numbered as in the SMILES, hydrogens last, from a machine-learned potential, ±0.1 kcal/mol)

**CCOc1c(CCO)c(S)nc2n[nH]nc12**

{"conformer": "1", "shape": "C1-C2-O3-C4 177°; C2-O3-C4-C5 -176°; C4-C5-C6-C7 88°; C5-C6-C7-O8 -58°; C6-C7-O8-H26 -27°", "energy_above_the_lowest_kcal_per_mol": 0.00}
{"conformer": "2", "shape": "C1-C2-O3-C4 76°; C2-O3-C4-C5 -169°; C4-C5-C6-C7 89°; C5-C6-C7-O8 -58°; C6-C7-O8-H26 -32°", "energy_above_the_lowest_kcal_per_mol": 0.23}
{"conformer": "3", "shape": "C1-C2-O3-C4 -177°; C2-O3-C4-C5 176°; C4-C5-C6-C7 88°; C5-C6-C7-O8 180°; C6-C7-O8-H26 -68°", "energy_above_the_lowest_kcal_per_mol": 0.33}
{"conformer": "4", "shape": "C1-C2-O3-C4 -179°; C2-O3-C4-C5 178°; C4-C5-C6-C7 -80°; C5-C6-C7-O8 -53°; C6-C7-O8-H26 -49°", "energy_above_the_lowest_kcal_per_mol": 0.33}
{"conformer": "5", "shape": "C1-C2-O3-C4 -73°; C2-O3-C4-C5 165°; C4-C5-C6-C7 87°; C5-C6-C7-O8 -180°; C6-C7-O8-H26 -177°", "energy_above_the_lowest_kcal_per_mol": 0.77}

**C=CCCC(=O)OC(=O)CC**

{"conformer": "1", "shape": "C1-C2-C3-C4 116°; C2-C3-C4-C5 -57°; C3-C4-C5-O6 126°; C4-C5-O7-C8 167°; C5-O7-C8-O9 150°", "energy_above_the_lowest_kcal_per_mol": 0.00}
{"conformer": "2", "shape": "C1-C2-C3-C4 -1°; C2-C3-C4-C5 -70°; C3-C4-C5-O6 -33°; C4-C5-O7-C8 46°; C5-O7-C8-O9 9°", "energy_above_the_lowest_kcal_per_mol": 0.61}
{"conformer": "3", "shape": "C1-C2-C3-C4 -118°; C2-C3-C4-C5 -178°; C3-C4-C5-O6 1°; C4-C5-O7-C8 171°; C5-O7-C8-O9 147°", "energy_above_the_lowest_kcal_per_mol": 0.62}
{"conformer": "4", "shape": "C1-C2-C3-C4 0°; C2-C3-C4-C5 -176°; C3-C4-C5-O6 51°; C4-C5-O7-C8 61°; C5-O7-C8-O9 6°", "energy_above_the_lowest_kcal_per_mol": 0.70}
{"conformer": "5", "shape": "C1-C2-C3-C4 1°; C2-C3-C4-C5 179°; C3-C4-C5-O6 0°; C4-C5-O7-C8 170°; C5-O7-C8-O9 148°", "energy_above_the_lowest_kcal_per_mol": 0.70}

**C=CC/C=C/[C@@H](C=O)c1ccc(OC)cc1**

{"conformer": "1", "shape": "C1-C2-C3-C4 119°; C2-C3-C4-C5 -13°; C4-C5-C6-C7 -136°; C5-C6-C7-O8 4°; C5-C6-C9-C10 108°", "energy_above_the_lowest_kcal_per_mol": 0.00}
{"conformer": "2", "shape": "C1-C2-C3-C4 118°; C2-C3-C4-C5 117°; C4-C5-C6-C7 123°; C5-C6-C7-O8 10°; C5-C6-C9-C10 112°", "energy_above_the_lowest_kcal_per_mol": 0.14}
{"conformer": "3", "shape": "C1-C2-C3-C4 11°; C2-C3-C4-C5 -116°; C4-C5-C6-C7 122°; C5-C6-C7-O8 9°; C5-C6-C9-C10 106°", "energy_above_the_lowest_kcal_per_mol": 0.26}
{"conformer": "4", "shape": "C1-C2-C3-C4 -13°; C2-C3-C4-C5 115°; C4-C5-C6-C7 120°; C5-C6-C7-O8 7°; C5-C6-C9-C10 108°", "energy_above_the_lowest_kcal_per_mol": 0.38}

**C=CC/C=C\[C@@H](C=O)c1ccc(OC)cc1**

{"conformer": "1", "shape": "C1-C2-C3-C4 117°; C2-C3-C4-C5 102°; C4-C5-C6-C7 172°; C5-C6-C7-O8 6°; C5-C6-C9-C10 127°", "energy_above_the_lowest_kcal_per_mol": 0.00}
{"conformer": "2", "shape": "C1-C2-C3-C4 -10°; C2-C3-C4-C5 91°; C4-C5-C6-C7 125°; C5-C6-C7-O8 8°; C5-C6-C9-C10 -71°", "energy_above_the_lowest_kcal_per_mol": 0.45}
{"conformer": "3", "shape": "C1-C2-C3-C4 -10°; C2-C3-C4-C5 93°; C4-C5-C6-C7 123°; C5-C6-C7-O8 7°; C5-C6-C9-C10 104°", "energy_above_the_lowest_kcal_per_mol": 0.46}
{"conformer": "4", "shape": "C1-C2-C3-C4 -12°; C2-C3-C4-C5 95°; C4-C5-C6-C7 131°; C5-C6-C7-O8 8°; C5-C6-C9-C10 -70°", "energy_above_the_lowest_kcal_per_mol": 0.48}
{"conformer": "5", "shape": "C1-C2-C3-C4 8°; C2-C3-C4-C5 -85°; C4-C5-C6-C7 139°; C5-C6-C7-O8 5°; C5-C6-C9-C10 -61°", "energy_above_the_lowest_kcal_per_mol": 0.64}

**CC(=O)c1cccc(C(=O)CN(C)C)c1**

{"conformer": "1", "shape": "C1-C2-C4-C5 180°; C7-C8-C9-O10 4°; C8-C9-C11-N12 58°; C9-C11-N12-C13 -176°", "energy_above_the_lowest_kcal_per_mol": 0.00}
{"conformer": "2", "shape": "C1-C2-C4-C5 -179°; C7-C8-C9-O10 176°; C8-C9-C11-N12 -61°; C9-C11-N12-C13 173°", "energy_above_the_lowest_kcal_per_mol": 0.04}
{"conformer": "3", "shape": "C1-C2-C4-C5 1°; C7-C8-C9-O10 8°; C8-C9-C11-N12 59°; C9-C11-N12-C13 68°", "energy_above_the_lowest_kcal_per_mol": 0.31}

**CN(C)[C@@]12CCC[C@@H]1CC[C@@H](/C(=C/C1CCC1)C(F)(F)F)C2**

{"conformer": "1", "shape": "C1-N2-C4-C5 52°; C10-C11-C12-C13 14°; C12-C13-C14-C15 -147°; C11-C12-C18-F19 133°; N2 on C4 equatorial; C5 on C4 axial; C7 on C8 equatorial; C12 on C11 equatorial", "energy_above_the_lowest_kcal_per_mol": 0.00}
{"conformer": "2", "shape": "C1-N2-C4-C5 -158°; C10-C11-C12-C13 17°; C12-C13-C14-C15 124°; C11-C12-C18-F19 130°; N2 on C4 equatorial; C5 on C4 axial; C7 on C8 equatorial; C12 on C11 equatorial", "energy_above_the_lowest_kcal_per_mol": 0.52}
{"conformer": "3", "shape": "C1-N2-C4-C5 -158°; C10-C11-C12-C13 11°; C12-C13-C14-C15 -60°; C11-C12-C18-F19 27°; N2 on C4 equatorial; C5 on C4 axial; C7 on C8 equatorial; C12 on C11 equatorial", "energy_above_the_lowest_kcal_per_mol": 0.57}
{"conformer": "4", "shape": "C1-N2-C4-C5 -28°; C10-C11-C12-C13 13°; C12-C13-C14-C15 -152°; C11-C12-C18-F19 16°; N2 on C4 equatorial; C5 on C4 axial; C7 on C8 equatorial; C12 on C11 equatorial", "energy_above_the_lowest_kcal_per_mol": 2.22}
{"conformer": "5", "shape": "C1-N2-C4-C5 48°; C10-C11-C12-C13 106°; C12-C13-C14-C15 -123°; C11-C12-C18-F19 -129°; N2 on C4 equatorial; C5 on C4 axial; C7 on C8 equatorial; C12 on C11 equatorial", "energy_above_the_lowest_kcal_per_mol": 3.31}